Reaction energies (calculated, gas phase, 298.15 K, ±0.03 eV):

| reaction | reaction enthalpy (eV) | Gibbs energy of reaction (eV) |
| --- | --- | --- |
| C[Si](C)(C)CCCC=O + hydrogen cyanide (C#N) -> C[Si](C)(C)CCCC(O)C#N | -0.571 | -0.095 |
| C[Si](C)(C)CCCC=O + methane (C) -> acetaldehyde (CC=O) + CCC[Si](C)(C)C | 0.127 | 0.010 |
| C[Si](C)(C)CCCC=O + methanol (CO) -> COC(O)CCC[Si](C)(C)C | -0.494 | 0.049 |
| C[Si](C)(C)CCCC=O + hydroxylamine (NO) -> C[Si](C)(C)CCCC=NO + water (O) | -0.547 | -0.489 |
| C[Si](C)(C)CCCC=O + hydrogen ([H][H]) -> C[Si](C)(C)CCCCO | -0.685 | -0.316 |
| C[Si](C)(C)CCCC=O + hydrogen peroxide (OO) -> C[Si](C)(C)CCCC(=O)O + water (O) | -3.858 | -3.796 |
| C[Si](C)(C)CCCC=O + chlorine (ClCl) -> C[Si](C)(C)C(Cl)CCC=O + hydrogen chloride (Cl) | -1.342 | -1.305 |
| C[Si](C)(C)CCCC=O + methane (C) -> propanal (CCC=O) + CC[Si](C)(C)C | 0.130 | 0.016 |
| Cc1ccc(C(C)CC=O)cc1 + chlorine (ClCl) -> Cc1ccc(C(C)CC=O)cc1Cl + hydrogen chloride (Cl) | -1.325 | -1.271 |
| Cc1ccc(C(C)CC=O)cc1 + methane (C) -> acetaldehyde (CC=O) + Cc1ccc(C(C)C)cc1 | 0.109 | 0.014 |
| Cc1ccc(C(C)CC=O)cc1 + chlorine (ClCl) -> Cc1ccc(C(C)CC=O)c(Cl)c1 + hydrogen chloride (Cl) | -1.295 | -1.247 |
| Cc1ccc(C(C)CC=O)cc1 + hydrogen ([H][H]) -> Cc1ccc(C(C)CCO)cc1 | -0.750 | -0.367 |
| Cc1ccc(C(C)CC=O)cc1 + hydrogen cyanide (C#N) -> Cc1ccc(C(C)CC(O)C#N)cc1 | -0.634 | -0.138 |
| Cc1ccc(C(C)CC=O)cc1 + hydrogen peroxide (OO) -> Cc1ccc(C(C)CC(=O)O)cc1 + water (O) | -3.855 | -3.782 |
| Cc1ccc(C(C)CC=O)cc1 + chlorine (ClCl) -> Cc1ccc(C(C)(Cl)CC=O)cc1 + hydrogen chloride (Cl) | -1.289 | -1.242 |
| Cc1ccc(C(C)CC=O)cc1 + hydroxylamine (NO) -> Cc1ccc(C(C)CC=NO)cc1 + water (O) | -0.556 | -0.497 |
| N#CC(CC=O)Cc1ccccc1 + chlorine (ClCl) -> N#CC(CC=O)C(Cl)c1ccccc1 + hydrogen chloride (Cl) | -1.210 | -1.183 |
| N#CC(CC=O)Cc1ccccc1 + hydrogen peroxide (OO) -> N#CC(CC(=O)O)Cc1ccccc1 + water (O) | -3.839 | -3.775 |
| N#CC(CC=O)Cc1ccccc1 + methylamine (CN) -> CN=CCC(C#N)Cc1ccccc1 + water (O) | -0.242 | -0.189 |
| N#CC(CC=O)Cc1ccccc1 + nitric acid (O[N+](=O)[O-]) -> N#CC(CC=O)Cc1cccc([N+](=O)[O-])c1 + water (O) | -1.311 | -1.236 |
| N#CC(CC=O)Cc1ccccc1 + methane (C) -> CC(C#N)CC=O + toluene (Cc1ccccc1) | 0.150 | 0.004 |
| N#CC(CC=O)Cc1ccccc1 + water (O) -> NC(=O)C(CC=O)Cc1ccccc1 | -0.847 | -0.345 |
| N#CC(CC=O)Cc1ccccc1 + methane (C) -> CC(C#N)Cc1ccccc1 + acetaldehyde (CC=O) | 0.097 | -0.027 |
| N#CC(CC=O)Cc1ccccc1 + hydroxylamine (NO) -> N#CC(CC=NO)Cc1ccccc1 + water (O) | -0.550 | -0.498 |
| N#CC(CCl)CC=O + methane (C) -> chloroethane (CCCl) + N#CCCC=O | 0.066 | -0.043 |
| N#CC(CCl)CC=O + water (O) -> N#CC(CO)CC=O + hydrogen chloride (Cl) | 0.155 | 0.177 |
| N#CC(CCl)CC=O + methane (C) -> hydrogen cyanide (C#N) + CC(CCl)CC=O | 0.260 | 0.248 |
| N#CC(CCl)CC=O + hydrogen cyanide (C#N) -> N#CC(O)CC(C#N)CCl | -0.553 | -0.086 |
| N#CC(CCl)CC=O + chlorine (ClCl) -> N#CC(CCl)C(Cl)C=O + hydrogen chloride (Cl) | -1.105 | -1.088 |
| N#CC(CCl)CC=O + water (O) -> NC(=O)C(CCl)CC=O | -0.930 | -0.423 |
| N#CC(CCl)CC=O + hydrogen ([H][H]) -> N#CC(CCl)CCO | -0.786 | -0.419 |
| N#CC(CCl)CC=O + hydrogen peroxide (OO) -> N#CC(CCl)CC(=O)O + water (O) | -3.809 | -3.762 |
| N#CCC(CC=O)Cc1ccccc1 + hydrogen peroxide (OO) -> N#CCC(CC(=O)O)Cc1ccccc1 + water (O) | -3.824 | -3.767 |
| N#CCC(CC=O)Cc1ccccc1 + chlorine (ClCl) -> N#CCC(Cl)(CC=O)Cc1ccccc1 + hydrogen chloride (Cl) | -1.253 | -1.198 |
| N#CCC(CC=O)Cc1ccccc1 + hydrogen ([H][H]) -> N#CCC(CCO)Cc1ccccc1 | -0.716 | -0.341 |
| N#CCC(CC=O)Cc1ccccc1 + water (O) -> N#CCC(Cc1ccccc1)CC(O)O | -0.212 | 0.297 |
| N#CCC(CC=O)Cc1ccccc1 + hydrogen cyanide (C#N) -> N#CCC(Cc1ccccc1)CC(O)C#N | -0.470 | 0.023 |
| N#CCC(CC=O)Cc1ccccc1 + chlorine (ClCl) -> N#CCC(CC=O)Cc1cccc(Cl)c1 + hydrogen chloride (Cl) | -1.275 | -1.241 |
| N#CCC(CC=O)Cc1ccccc1 + chlorine (ClCl) -> N#CCC(CC=O)Cc1ccc(Cl)cc1 + hydrogen chloride (Cl) | -1.267 | -1.238 |
| N#CCC(CC=O)Cc1ccccc1 + methylamine (CN) -> CN=CCC(CC#N)Cc1ccccc1 + water (O) | -0.173 | -0.104 |
| N#CCC([SiH3])CC=O + hydrogen peroxide (OO) -> N#CCC([SiH3])CC(=O)O + water (O) | -3.840 | -3.782 |
| N#CCC([SiH3])CC=O + methane (C) -> CCC#N + O=CCC[SiH3] | 0.085 | -0.048 |
| N#CCC([SiH3])CC=O + methylamine (CN) -> CN=CCC([SiH3])CC#N + water (O) | -0.234 | -0.192 |
| N#CCC([SiH3])CC=O + methanol (CO) -> COC(O)CC([SiH3])CC#N | -0.485 | 0.048 |
| N#CCC([SiH3])CC=O + water (O) -> NC(=O)CC([SiH3])CC=O | -0.765 | -0.292 |
| N#CCC([SiH3])CC=O + hydrogen cyanide (C#N) -> N#CCC([SiH3])CC(O)C#N | -0.513 | -0.043 |
| N#CCC([SiH3])CC=O + hydrogen ([H][H]) -> N#CCC([SiH3])CCO | -0.712 | -0.356 |
| N#CCC([SiH3])CC=O + methane (C) -> CC([SiH3])CC#N + acetaldehyde (CC=O) | 0.120 | -0.004 |
| N#CCCC(F)CC=O + chlorine (ClCl) -> N#CC(Cl)CC(F)CC=O + hydrogen chloride (Cl) | -0.991 | -0.965 |
| N#CCCC(F)CC=O + hydrogen cyanide (C#N) -> N#CCCC(F)CC(O)C#N | -0.593 | -0.121 |
| N#CCCC(F)CC=O + methane (C) -> hydrogen cyanide (C#N) + CCCC(F)CC=O | 0.429 | 0.391 |
| N#CCCC(F)CC=O + water (O) -> NC(=O)CCC(F)CC=O | -0.786 | -0.273 |
| N#CCCC(F)CC=O + hydrogen peroxide (OO) -> N#CCCC(F)CC(=O)O + water (O) | -3.852 | -3.817 |
| N#CCCC(F)CC=O + methylamine (CN) -> CN=CCC(F)CCC#N + water (O) | -0.264 | -0.202 |
| N#CCCC(F)CC=O + hydroxylamine (NO) -> N#CCCC(F)CC=NO + water (O) | -0.596 | -0.539 |
| N#CCCC(F)CC=O + water (O) -> N#CCCC(F)CC(O)O | -0.355 | 0.113 |
| N#CCCCCC=O + chlorine (ClCl) -> N#CCC(Cl)CCC=O + hydrogen chloride (Cl) | -1.301 | -1.265 |
| N#CCCCCC=O + water (O) -> NC(=O)CCCCC=O | -0.776 | -0.245 |
| N#CCCCCC=O + hydrogen cyanide (C#N) -> N#CCCCCC(O)C#N | -0.539 | -0.071 |
| N#CCCCCC=O + hydrogen peroxide (OO) -> N#CCCCCC(=O)O + water (O) | -3.819 | -3.753 |
| N#CCCCCC=O + methane (C) -> CCC#N + CCCC=O | 0.147 | 0.041 |
| N#CCCCCC=O + chlorine (ClCl) -> N#CC(Cl)CCCC=O + hydrogen chloride (Cl) | -1.037 | -1.016 |
| N#CCCCCC=O + hydrogen ([H][H]) -> N#CCCCCCO | -0.703 | -0.343 |
| N#CCCCCC=O + hydroxylamine (NO) -> N#CCCCCC=NO + water (O) | -0.548 | -0.466 |
| NC(=O)CCCC=O + methane (C) -> acetaldehyde (CC=O) + CCCC(N)=O | 0.150 | -0.008 |
| NC(=O)CCCC=O + methylamine (CN) -> CN=CCCCC(N)=O + water (O) | -0.283 | -0.209 |
| NC(=O)CCCC=O + methane (C) -> acetamide (CC(N)=O) + CCCC=O | 0.163 | -0.019 |
| NC(=O)CCCC=O + water (O) -> NC(=O)CCCC(O)O | -0.420 | 0.113 |
| NC(=O)CCCC=O + hydrogen cyanide (C#N) -> N#CC(O)CCCC(N)=O | -0.633 | -0.121 |
| NC(=O)CCCC=O + hydrogen peroxide (OO) -> NC(=O)CCCC(=O)O + water (O) | -3.861 | -3.841 |
| NC(=O)CCCC=O + chlorine (ClCl) -> NC(=O)CCC(Cl)C=O + hydrogen chloride (Cl) | -1.248 | -1.272 |
| NC(=O)CCCC=O + hydroxylamine (NO) -> NC(=O)CCCC=NO + water (O) | -0.581 | -0.516 |
| NC(CC=O)CCc1ccccc1 + methylamine (CN) -> CN=CCC(N)CCc1ccccc1 + water (O) | -0.175 | -0.125 |
| NC(CC=O)CCc1ccccc1 + water (O) -> NC(CCc1ccccc1)CC(O)O | -0.403 | 0.102 |
| NC(CC=O)CCc1ccccc1 + nitric acid (O[N+](=O)[O-]) -> NC(CC=O)CCc1ccccc1[N+](=O)[O-] + water (O) | -1.219 | -1.124 |
| NC(CC=O)CCc1ccccc1 + methane (C) -> CC(N)CC=O + ethylbenzene (CCc1ccccc1) | 0.115 | -0.008 |
| NC(CC=O)CCc1ccccc1 + methanol (CO) -> COC(O)CC(N)CCc1ccccc1 | -0.533 | 0.058 |
| NC(CC=O)CCc1ccccc1 + hydrogen ([H][H]) -> NC(CCO)CCc1ccccc1 | -0.783 | -0.384 |
| NC(CC=O)CCc1ccccc1 + nitric acid (O[N+](=O)[O-]) -> NC(CC=O)CCc1ccc([N+](=O)[O-])cc1 + water (O) | -1.291 | -1.226 |
| NC(CC=O)CCc1ccccc1 + chlorine (ClCl) -> NC(CC=O)CCc1ccccc1Cl + hydrogen chloride (Cl) | -1.323 | -1.286 |
| NC(CCl)CC=O + methylamine (CN) -> CN=CCC(N)CCl + water (O) | -0.205 | -0.139 |
| NC(CCl)CC=O + chlorine (ClCl) -> NC(CCl)C(Cl)C=O + hydrogen chloride (Cl) | -1.193 | -1.163 |
| NC(CCl)CC=O + hydrogen cyanide (C#N) -> N#CC(O)CC(N)CCl | -0.605 | -0.091 |
| NC(CCl)CC=O + methane (C) -> CC(N)CC=O + chloromethane (CCl) | 0.193 | 0.134 |
| NC(CCl)CC=O + methane (C) -> CC(N)CCl + acetaldehyde (CC=O) | 0.117 | 0.013 |
| NC(CCl)CC=O + water (O) -> NC(CO)CC=O + hydrogen chloride (Cl) | 0.221 | 0.250 |
| NC(CCl)CC=O + water (O) -> NC(CCl)CC(O)O | -0.367 | 0.145 |
| NC(CCl)CC=O -> C=C(N)CC=O + hydrogen chloride (Cl) | 0.422 | -0.045 |
| NCC(N)CC=O + methane (C) -> CC(N)CC=O + methylamine (CN) | 0.237 | 0.147 |
| NCC(N)CC=O + water (O) -> NCC(N)CC(O)O | -0.370 | 0.155 |
| NCC(N)CC=O + chlorine (ClCl) -> NCC(N)C(Cl)C=O + hydrogen chloride (Cl) | -1.189 | -1.183 |
| NCC(N)CC=O + hydrogen cyanide (C#N) -> N#CC(O)CC(N)CN | -0.657 | -0.170 |
| NCC(N)CC=O + hydrogen ([H][H]) -> NCC(N)CCO | -0.753 | -0.337 |
| NCC(N)CC=O + hydrogen peroxide (OO) -> NCC(N)CC(=O)O + water (O) | -3.896 | -3.805 |
| NCC(N)CC=O + hydroxylamine (NO) -> NCC(N)CC=NO + water (O) | -0.516 | -0.437 |
| NCC(N)CC=O + methanol (CO) -> COC(O)CC(N)CN | -0.426 | 0.139 |